Computed geometry (gas phase, Å, at the energy minimum)

26
C9H10F3N3S
C -1.94 0.76 0.97
H 3.89 -0.70 -1.91
H -1.08 1.94 2.40
C 1.22 0.28 -1.13
H -2.67 -0.05 0.96
N 1.52 -0.98 -0.82
H -2.56 1.41 2.80
C -0.25 -1.09 0.66
H -0.28 -3.78 0.94
F 0.70 3.04 -1.49
F -1.35 2.43 -1.64
N 0.81 -1.64 0.08
H 3.96 0.01 -3.55
N -1.69 1.13 2.36
C 3.31 -0.38 -2.77
F -0.53 3.06 0.26
H -1.42 -3.82 2.41
C 0.11 0.94 -0.54
H -1.58 -1.39 2.36
S 2.26 1.02 -2.35
C -0.26 2.37 -0.86
C -0.98 -1.92 1.63
H 2.72 -1.21 -3.14
C -0.67 0.23 0.35
C -0.89 -3.25 1.66
H -2.35 1.56 0.36

Structure: C=Cc1nnc(SC)c(C(F)(F)F)c1CN

35
C12H13N7O2S
H -3.43 -3.40 -2.60
C 1.61 -2.06 -0.69
H 2.05 3.00 3.88
N -0.04 1.43 0.84
H 0.52 -3.95 -0.90
H 2.61 -2.16 -1.10
N 0.48 3.46 1.98
N -1.56 4.40 -0.81
C 1.31 1.36 2.79
N -2.65 -3.52 -1.97
C 1.63 -2.33 0.80
C 2.02 1.93 3.77
C -1.95 -2.35 -1.71
C -0.77 2.10 -0.06
O -2.24 3.85 -1.68
N -1.39 1.43 -1.03
H 2.57 1.32 4.47
C -0.28 -0.82 -1.18
C 0.54 2.13 1.81
C 0.62 -3.00 -1.43
H 1.34 -0.01 -0.29
N -0.21 4.14 1.08
H 2.27 -1.62 1.32
H 0.62 -2.25 1.21
C -0.82 3.52 0.10
H -1.93 1.99 -1.67
C -0.63 -2.17 -1.45
H -2.05 -4.26 -2.30
N 1.10 -0.70 -0.99
H 0.98 -3.21 -2.44
H 2.01 -3.33 1.01
C -1.33 0.04 -1.21
H 1.27 0.29 2.67
S -2.81 -0.84 -1.56
O -1.47 5.60 -0.66

Structure: C=Cc1nnc([N+](=O)[O-])c(Nc2sc(N)c3c2N[C@@H](C)C3)n1

47
C17H23N5OS
H 1.24 1.00 -2.99
C 0.19 -1.58 -3.59
H 0.77 2.10 -0.71
N -2.42 1.37 3.09
N 0.56 -3.66 -4.50
H 1.17 -6.03 -5.16
N 0.48 1.20 -0.38
H 1.76 2.79 3.37
H -1.08 1.40 5.37
C -0.53 1.95 4.61
H 0.21 0.17 3.62
C 0.09 0.20 -1.36
C 1.65 -5.38 -3.22
C -1.52 2.42 3.55
H -0.94 -0.08 -1.15
H -1.85 0.62 2.70
H -0.10 2.83 5.09
C 1.33 1.88 2.94
H -0.53 4.06 2.56
N 0.09 -2.42 -4.61
C 0.60 1.11 4.03
C 1.13 -4.01 -3.34
H -0.36 1.72 -2.81
H 2.02 -0.73 -1.21
C 0.98 -1.04 -1.24
H -4.06 2.48 2.45
H -1.46 -0.26 -3.67
S -2.18 3.15 1.09
N 1.28 -3.21 -2.27
H 1.30 0.85 4.82
H -2.15 3.20 3.99
H 2.09 -5.61 -2.25
C 0.06 1.10 0.91
C 0.40 2.30 1.79
H 0.95 3.01 1.16
H 2.01 -7.27 -4.05
C -3.22 1.92 2.04
C 0.19 0.78 -2.76
H 2.16 1.30 2.54
C 1.61 -6.28 -4.20
C 0.80 -1.98 -2.39
O -0.50 0.09 1.32
C -0.37 -0.20 -3.77
C -0.84 3.05 2.31
H -3.58 1.15 1.37
H 0.77 -1.57 -0.31
H -0.18 0.12 -4.80

Structure: C=Cc1nnc2c(n1)C[C@@H](NC(=O)[C@@H]1CCC[C@@H]3NCS[C@@H]31)CC2

47
C17H23N5OS
H 2.54 -0.07 -1.62
H -2.42 -3.59 2.51
H 2.79 2.88 -0.88
C 0.82 0.87 -0.74
C -2.76 -2.66 2.96
H -1.86 3.70 -7.25
O -1.48 0.80 0.78
C -2.05 -2.42 4.29
C -0.74 -0.18 0.81
H -0.15 -1.82 5.08
H 2.08 -3.79 3.05
N -0.01 2.35 -4.05
H -0.63 -2.26 1.25
C 2.82 2.07 -1.61
N 2.52 3.34 -3.65
C -0.20 -1.16 3.04
H -2.21 -3.25 4.98
H -0.19 -3.84 2.98
C -0.56 -2.20 4.13
N 0.36 -0.27 0.03
C 2.32 0.79 -0.97
H -2.48 -1.53 4.76
H -2.86 -0.56 2.44
S 1.60 -1.40 2.80
H 0.60 1.77 -0.17
H -3.83 -2.77 3.13
C -1.37 3.32 -6.37
H 2.04 -2.94 4.61
C -0.99 -1.35 1.74
H 3.86 1.99 -1.94
N 0.17 -3.43 3.84
C 0.58 3.24 -4.86
C 1.55 -3.06 3.65
C -2.49 -1.50 2.01
H 0.40 4.44 -6.65
C 1.99 2.47 -2.80
H 1.03 -0.99 0.27
H -0.37 -0.15 3.42
C -0.14 3.72 -6.04
H -1.89 2.60 -5.75
H 2.84 0.62 -0.02
C 0.69 1.96 -3.00
C 0.09 0.95 -2.08
H -3.01 -1.63 1.07
N 1.81 3.74 -4.70
H -0.96 1.18 -1.92
H 0.14 -0.03 -2.56

Structure: C=Cc1nnc2c(n1)C[C@@H](NC(=O)[C@@H]1CCC[C@H]3NCS[C@H]31)CC2